**Conformers, calculated (gas phase, atoms numbered as in the SMILES, hydrogens last, from a machine-learned potential, ±0.4 kJ/mol)**

CN[C@H]1CCC[C@@H](O)C1:

conformer: shape, ΔE (kJ/mol)
- 1: C1-N2-C3-C4 165°; C6-C7-O8-H22 176°; N2 on C3 equatorial; O8 on C7 equatorial, 0.0
- 2: C1-N2-C3-C4 73°; C6-C7-O8-H22 178°; N2 on C3 equatorial; O8 on C7 equatorial, 0.1
- 3: C1-N2-C3-C4 64°; C6-C7-O8-H22 -59°; N2 on C3 equatorial; O8 on C7 equatorial, 2.2
- 4: C1-N2-C3-C4 -62°; C6-C7-O8-H22 178°; N2 on C3 equatorial; O8 on C7 equatorial, 6.4
- 5: C1-N2-C3-C4 -66°; C6-C7-O8-H22 -57°; N2 on C3 equatorial; O8 on C7 equatorial, 6.7

Fc1ccc([C@H]2CC=CCC2)cc1:

- 1: C4-C5-C6-C7 -66°, 0.0
- 2: C4-C5-C6-C7 -29°, 3.0

O=C(O)c1ccccc1OC(F)(F)F:

- 1: O1-C2-O3-H15 1°; O1-C2-C4-C5 16°; C8-C9-O10-C11 -88°; C9-O10-C11-F12 67°, 0.0
- 2: O1-C2-O3-H15 -1°; O1-C2-C4-C5 -11°; C8-C9-O10-C11 86°; C9-O10-C11-F12 172°, 0.0
- 3: O1-C2-O3-H15 -1°; O1-C2-C4-C5 157°; C8-C9-O10-C11 -9°; C9-O10-C11-F12 -57°, 6.0
- 4: O1-C2-O3-H15 180°; O1-C2-C4-C5 -1°; C8-C9-O10-C11 25°; C9-O10-C11-F12 48°, 8.2
- 5: O1-C2-O3-H15 175°; O1-C2-C4-C5 -39°; C8-C9-O10-C11 -71°; C9-O10-C11-F12 -176°, 17.3